**Conformers, calculated (gas phase, atoms numbered as in the SMILES, hydrogens last, from a machine-learned potential, ±0.1 kcal/mol)**

**O[C@@H]([C@@H]1CCC[C@@H]2CCNC[C@H]21)[C@H]1[C@@H]2CC[C@@H]21**

conformer	shape	relative energy (kcal/mol)
1	H18-O1-C2-C3 -170°; O1-C2-C3-C4 55°; O1-C2-C13-C14 82°	0.00
2	H18-O1-C2-C3 -166°; O1-C2-C3-C4 -58°; O1-C2-C13-C14 78°	0.31
3	H18-O1-C2-C3 -75°; O1-C2-C3-C4 54°; O1-C2-C13-C14 75°	1.13
4	H18-O1-C2-C3 -73°; O1-C2-C3-C4 -55°; O1-C2-C13-C14 72°	1.31
5	H18-O1-C2-C3 57°; O1-C2-C3-C4 51°; O1-C2-C13-C14 79°	1.60

**O[C@@H](C1CCCCC1)[C@@]12CCC[C@H]1CCCCN2**

conformer	shape	relative energy (kcal/mol)
1	H19-O1-C2-C3 60°; O1-C2-C3-C4 64°; O1-C2-C9-C10 -50°; C2 on C3 equatorial	0.00
2	H19-O1-C2-C3 -61°; O1-C2-C3-C4 67°; O1-C2-C9-C10 -46°; C2 on C3 equatorial	1.36
3	H19-O1-C2-C3 -48°; O1-C2-C3-C4 -58°; O1-C2-C9-C10 -79°; C2 on C3 equatorial	2.10
4	H19-O1-C2-C3 -90°; O1-C2-C3-C4 13°; O1-C2-C9-C10 61°; C2 on C3 equatorial; hydrogen bond O1-H···N18 2.16 Å	2.12
5	H19-O1-C2-C3 -103°; O1-C2-C3-C4 33°; O1-C2-C9-C10 72°; C2 on C3 equatorial; hydrogen bond O1-H···N18 2.05 Å	3.92

**O[C@@H](C1CCCCC1)[C@]12CCC[C@@H]1CCCCN2**

conformer	shape	relative energy (kcal/mol)
1	H19-O1-C2-C3 -94°; O1-C2-C3-C4 65°; O1-C2-C9-C10 -164°; hydrogen bond O1-H···N18 1.94 Å	0.00
2	H19-O1-C2-C3 64°; O1-C2-C3-C4 53°; O1-C2-C9-C10 -60°; C2 on C3 equatorial; hydrogen bond N18-H···O1 2.20 Å	0.70
3	H19-O1-C2-C3 -165°; O1-C2-C3-C4 58°; O1-C2-C9-C10 -63°; hydrogen bond O1-H···N18 2.06 Å	1.45
4	H19-O1-C2-C3 -60°; O1-C2-C3-C4 0°; O1-C2-C9-C10 -80°; C2 on C3 equatorial; hydrogen bond N18-H···O1 2.03 Å	3.21
5	H19-O1-C2-C3 -151°; O1-C2-C3-C4 -48°; O1-C2-C9-C10 -75°; hydrogen bond O1-H···N18 1.88 Å	4.26

**O[C@@H](C1CCCCC1)[C@]12CCC[C@H]1CCCCN2**

conformer	shape	relative energy (kcal/mol)
1	H19-O1-C2-C3 -162°; O1-C2-C3-C4 -23°; O1-C2-C9-C10 -66°; C2 on C3 axial; hydrogen bond O1-H···N18 1.96 Å	0.00
2	H19-O1-C2-C3 -158°; O1-C2-C3-C4 -4°; O1-C2-C9-C10 -64°; C2 on C3 axial; hydrogen bond O1-H···N18 2.03 Å	0.49
3	H19-O1-C2-C3 -171°; O1-C2-C3-C4 58°; O1-C2-C9-C10 -59°; C2 on C3 axial; hydrogen bond O1-H···N18 2.06 Å	0.60
4	H19-O1-C2-C3 -72°; O1-C2-C3-C4 69°; O1-C2-C9-C10 -168°; C2 on C3 axial	3.76